Computed reaction energies (isolated molecules, 298.15 K, ±3 kJ/mol)

reaction: type, reaction enthalpy (kJ/mol)
Cc1ccc2ccc(S(C)(=O)=O)nc2c1 + nitric acid (O[N+](=O)[O-]) = Cc1cc2nc(S(C)(=O)=O)ccc2cc1[N+](=O)[O-] + water (O): nitration of the aromatic ring with nitric acid, -109.9
CC(C)c1ccc2cc(C(N)=O)oc2c1 + chlorine (ClCl) = CC(C)c1cc2oc(C(N)=O)cc2cc1Cl + hydrogen chloride (Cl): chlorination of the aromatic ring, -119.0
CC(=O)Nc1c[nH]c(N(C)C)n1 + nitric acid (O[N+](=O)[O-]) = CC(=O)Nc1nc(N(C)C)[nH]c1[N+](=O)[O-] + water (O): nitration of the aromatic ring with nitric acid, -132.7
C#CC1CCC1CCO + hydrogen ([H][H]) = C=CC1CCC1CCO: hydrogenation of the C#C bond to C=C, -163.7
CC(C)CSSCS(C)(=O)=O + chlorine (ClCl) = CC(C)C(Cl)SSCS(C)(=O)=O + hydrogen chloride (Cl): chlorination of a saturated carbon, -117.7
c1nsc2cc3c(cc12)CCCC3 + chlorine (ClCl) = Clc1nsc2cc3c(cc12)CCCC3 + hydrogen chloride (Cl): chlorination of the aromatic ring, -126.0
C=CCOC(C=C)CN + chlorine (ClCl) = C=CCOC(C=C)C(N)Cl + hydrogen chloride (Cl): chlorination of a saturated carbon, -137.5
N#CCc1ccncn1 + nitric acid (O[N+](=O)[O-]) = N#CCc1ncncc1[N+](=O)[O-] + water (O): nitration of the aromatic ring with nitric acid, -90.2